## Electron affinities of radicals, calculated (gas phase, 298.15 K, from a machine-learned potential, ±2 kJ/mol)

radical,anion,electron affinity (kJ/mol)
N[C](C=O)C(=O)NCC(F)(F)F,N[C-](C=O)C(=O)NCC(F)(F)F,217.2
[NH]C(C=O)C(=O)NCC(F)(F)F,[NH-]C(C=O)C(=O)NCC(F)(F)F,221.1
C#C[CH]C(=O)Nc1cccc(O)c1,C#C[CH-]C(=O)Nc1cccc(O)c1,228.4
C#CCC(=O)Nc1cccc([O])c1,C#CCC(=O)Nc1cccc([O-])c1,243.3
C#CCC(=O)[N]c1cccc(O)c1,C#CCC(=O)[N-]c1cccc(O)c1,284.7
[C]#CCC(=O)Nc1cccc(O)c1,[C-]#CCC(=O)Nc1cccc(O)c1,360.3
NC(C=O)C(=O)[N]CC(F)(F)F,NC(C=O)C(=O)[N-]CC(F)(F)F,373.8